Deprotonation enthalpies of COc1ccc(CC(O)(C#N)CN)cc1 (calculated, gas phase, 298.15 K, from a machine-learned potential, ±0.03 eV):

ion formed: atom; deprotonation enthalpy (eV)
COc1ccc(CC([O-])(C#N)CN)cc1: O; 15.163